Calculated bond dissociation enthalpies (isolated molecules, 298.15 K, machine-learned potential, ±0.4 kcal/mol)

COC(C)CSC:

bond	radicals formed	bond dissociation enthalpy (kcal/mol)
C-S	COC(C)C[S] + [CH3]	73.2
C-S	[CH2]C(C)OC + C[S]	73.9
C-C	C[CH]OC + [CH2]SC	77.6
C-O	[CH3] + CSCC(C)[O]	83.2
C-C	CO[CH]CSC + [CH3]	84.4
C-O	C[O] + C[CH]CSC	84.5
C-H	COC(C)[CH]SC + [H]	91.9
C-H	CO[C](C)CSC + [H]	92.9
C-H	[CH2]SCC(C)OC + [H]	93.5
C-H	[CH2]OC(C)CSC + [H]	95.6
C-H	[CH2]C(CSC)OC + [H]	102.5

COCC(C)N(C)C:

bond	radicals formed	bond dissociation enthalpy (kcal/mol)
C-N	C[N]C(C)COC + [CH3]	76.1
C-C	[CH2]OC + C[CH]N(C)C	76.9
C-N	C[CH]COC + C[N]C	77.3
C-C	COC[CH]N(C)C + [CH3]	79.8
C-O	[CH3] + CC(C[O])N(C)C	79.9
C-O	C[O] + [CH2]C(C)N(C)C	85.0
C-H	COC[C](C)N(C)C + [H]	90.7
C-H	[CH2]N(C)C(C)COC + [H]	91.1
C-H	CO[CH]C(C)N(C)C + [H]	94.5
C-H	[CH2]OCC(C)N(C)C + [H]	96.2
C-H	[CH2]C(COC)N(C)C + [H]	101.6

COCC(C)NC(C)=O:

bond	radicals formed	bond dissociation enthalpy (kcal/mol)
C-C	[CH2]OC + C[CH]NC(C)=O	81.8
C-O	[CH3] + CC(=O)NC(C)C[O]	83.8
C-C	COC[CH]NC(C)=O + [CH3]	84.4
C-O	C[O] + [CH2]C(C)NC(C)=O	87.5
C-C	COCC(C)N[C]=O + [CH3]	88.2
C-H	COC[C](C)NC(C)=O + [H]	94.4
C-H	[CH2]OCC(C)NC(C)=O + [H]	96.7
C-H	CO[CH]C(C)NC(C)=O + [H]	96.7
C-N	COCC(C)[NH] + C[C]=O	97.2
C-N	C[CH]COC + CC([NH])=O	97.7
C-H	[CH2]C(=O)NC(C)COC + [H]	98.9
C-H	[CH2]C(COC)NC(C)=O + [H]	103.0
N-H	COCC(C)[N]C(C)=O + [H]	107.9

COCC(C)OC:

bond	radicals formed	bond dissociation enthalpy (kcal/mol)
C-C	[CH2]OC + C[CH]OC	81.8
C-O	[CH3] + COC(C)C[O]	82.3
C-O	COCC(C)[O] + [CH3]	82.7
C-O	C[CH]COC + C[O]	86.2
C-O	C[O] + [CH2]C(C)OC	86.2
C-C	CO[CH]COC + [CH3]	86.4
C-H	CO[CH]C(C)OC + [H]	94.4
C-H	COC[C](C)OC + [H]	94.6
C-H	[CH2]OC(C)COC + [H]	95.3
C-H	[CH2]OCC(C)OC + [H]	96.3
C-H	[CH2]C(COC)OC + [H]	102.4

COCC(C)S:

bond	radicals formed	bond dissociation enthalpy (kcal/mol)
C-S	C[CH]COC + [SH]	75.4
C-C	[CH2]OC + C[CH]S	81.3
C-C	COC[CH]S + [CH3]	83.7
C-O	[CH3] + CC(S)C[O]	84.1
C-O	C[O] + [CH2]C(C)S	85.6
S-H	COCC(C)[S] + [H]	88.1
C-H	COC[C](C)S + [H]	93.4
C-H	CO[CH]C(C)S + [H]	94.5
C-H	[CH2]OCC(C)S + [H]	96.6
C-H	[CH2]C(S)COC + [H]	101.7

CSC(C)C:

bond	radicals formed	bond dissociation enthalpy (kcal/mol)
C-S	C[S] + C[CH]C	71.6
C-S	[CH3] + CC(C)[S]	73.8
C-C	C[CH]SC + [CH3]	82.5
C-H	CS[C](C)C + [H]	92.3
C-H	[CH2]SC(C)C + [H]	93.2
C-H	[CH2]C(C)SC + [H]	100.5